## Isomers of C8H14N2O (calculated, gas phase, 298.15 K, ±2 kJ/mol)

isomer: relative enthalpy (kJ/mol)
C=C(C)[C@@](N)(C#N)CCOC: 128.4
CC(C)[C@@](N)(C#N)C[C@H]1CO1: 124.4
N#C[C@@](N)(CCCO)C1CC1: 107.2
C=C(C)C[C@@](N)(C#N)CCO: 80.1
CC[C@@](N)(C#N)CCC(C)=O: 0.0